## Reaction enthalpies from bond strengths, computed (gas phase, 298.15 K, bond dissociation enthalpies in kcal/mol, ±0.5 kcal/mol)

NCCCc1ccc([N+](=O)[O-])cc1 + ClCl (chlorine) → NC(Cl)CCc1ccc([N+](=O)[O-])cc1 + Cl (hydrogen chloride): ΔH -36.3 kcal/mol
  broken: C-H in NCCCc1ccc([N+](=O)[O-])cc1 92.1, Cl-Cl in ClCl (chlorine) 57.8
  formed: C-Cl in NC(Cl)CCc1ccc([N+](=O)[O-])cc1 83.2, H-Cl in Cl (hydrogen chloride) 103.0

NCCCc1ccccc1 + ClCl (chlorine) → NCCCc1cccc(Cl)c1 + Cl (hydrogen chloride): ΔH -30.0 kcal/mol
  broken: C-H in NCCCc1ccccc1 112.3, Cl-Cl in ClCl (chlorine) 57.8
  formed: C-Cl in NCCCc1cccc(Cl)c1 97.1, H-Cl in Cl (hydrogen chloride) 103.0

NCCCc1cccs1 + Cl (hydrogen chloride) → NCCC(Cl)c1cccs1 + [H][H] (hydrogen): ΔH 14.0 kcal/mol
  broken: C-H in NCCCc1cccs1 85.0, Cl-H in Cl (hydrogen chloride) 103.0
  formed: C-Cl in NCCC(Cl)c1cccs1 69.9, H-H in [H][H] (hydrogen) 104.1